**Enthalpies of isomers, calculated (isolated molecules, 298.15 K)**

**C6H11NO3 (±0.2 kcal/mol)**

isomer,enthalpy above the lowest of these (kcal/mol)
COC(=O)[C@H](N)C[C@H]1CO1,0.3
COC(=O)[C@H](N)C[C@@H]1CO1,0.0

**C12H11F3O (±0.3 kcal/mol)**

isomer,enthalpy above the lowest of these (kcal/mol)
O/C=C/[C@H]1C[C@H]1c1ccc(C(F)(F)F)cc1,2.2
O/C=C/[C@H]1C[C@@H]1c1ccc(C(F)(F)F)cc1,1.4
O/C=C\[C@H]1C[C@H]1c1ccc(C(F)(F)F)cc1,1.2
O/C=C\[C@H]1C[C@@H]1c1ccc(C(F)(F)F)cc1,0.0

**C7H6BrNO2 (±0.5 kcal/mol)**

isomer,enthalpy above the lowest of these (kcal/mol)
COC(=O)c1cnccc1Br,4.0
CC(=O)Oc1cncc(Br)c1,1.0
CC(=O)Oc1cnccc1Br,0.6
COC(=O)c1cncc(Br)c1,0.1
CC(=O)Oc1ccncc1Br,0.0